Calculated tautomers (gas phase, 298.15 K, ±1.9 kJ/mol):

tautomer A       tautomer B       ΔH (A to B) (kJ/mol)  ΔG (A to B) (kJ/mol)
CCC(O)C(=O)OCSC  CCC(O)=C(O)OCSC  101                   101
CCC(O)C(=O)OCSC  CC=C(O)C(O)OCSC  93                    93
CCC(O)C(=O)OCSC  CCC(=O)C(O)OCSC  46                    44